## Conformers, calculated (isolated molecules, atoms numbered as in the SMILES, hydrogens last, ±0.4 kJ/mol)

### NS(=O)(=O)C1CCOCC1

| conformer | shape | relative energy (kJ/mol) |
| --- | --- | --- |
| 1 | H11-N1-S2-O3 129°; N1-S2-C5-C6 -63°; S2 on C5 equatorial | 0.00 |
| 2 | H11-N1-S2-O3 129°; N1-S2-C5-C6 61°; S2 on C5 equatorial | 0.98 |
| 3 | H11-N1-S2-O3 2°; N1-S2-C5-C6 -179° | 22.83 |
| 4 | H11-N1-S2-O3 -130°; N1-S2-C5-C6 64° | 23.91 |

### NS(=O)(=O)[C@@H]1CCOC[C@@H]1Oc1ccc2nccnc2c1

| conformer | shape | relative energy (kJ/mol) |
| --- | --- | --- |
| 1 | H22-N1-S2-O3 -28°; N1-S2-C5-C6 50°; C9-C10-O11-C12 78°; C10-O11-C12-C13 -176°; S2 on C5 equatorial; O11 on C10 axial | 0.00 |
| 2 | H22-N1-S2-O3 101°; N1-S2-C5-C6 47°; C9-C10-O11-C12 80°; C10-O11-C12-C13 67°; S2 on C5 equatorial; O11 on C10 axial | 2.79 |
| 3 | H22-N1-S2-O3 -60°; N1-S2-C5-C6 54°; C9-C10-O11-C12 64°; C10-O11-C12-C13 36°; S2 on C5 equatorial; O11 on C10 axial | 4.23 |
| 4 | H22-N1-S2-O3 10°; N1-S2-C5-C6 -75°; C9-C10-O11-C12 83°; C10-O11-C12-C13 176°; S2 on C5 equatorial; O11 on C10 axial | 5.45 |
| 5 | H22-N1-S2-O3 62°; N1-S2-C5-C6 -165°; C9-C10-O11-C12 77°; C10-O11-C12-C13 -175°; S2 on C5 axial; O11 on C10 equatorial | 7.56 |

### NS(=O)(=O)[C@@H]1CCSC1

| conformer | shape | relative energy (kJ/mol) |
| --- | --- | --- |
| 1 | H10-N1-S2-O3 -130°; N1-S2-C5-C6 179° | 0.00 |
| 2 | H10-N1-S2-O3 -2°; N1-S2-C5-C6 59° | 0.12 |
| 3 | H10-N1-S2-O3 2°; N1-S2-C5-C6 177° | 3.75 |
| 4 | H10-N1-S2-O3 -2°; N1-S2-C5-C6 -65° | 4.63 |
| 5 | H10-N1-S2-O3 -7°; N1-S2-C5-C6 65° | 6.71 |

18
NS(=O)(=O)[C@@H]1CCSC1 conformer 1, 0.00 kJ/mol
N -0.2375 -2.5537 -0.7911
S -0.4407 -1.0024 -1.3019
O 0.6443 -0.6901 -2.1782
O -1.8008 -0.8518 -1.7131
C -0.2330 -0.0662 0.1937
C -0.3688 1.4273 -0.0887
C -0.0170 2.1175 1.2229
S 1.3319 1.1402 1.9738
C 1.1341 -0.2656 0.8301
H -1.0867 -3.0879 -0.9040
H 0.5561 -2.9843 -1.2431
H -1.0250 -0.4042 0.8639
H 0.3460 1.7039 -0.8644
H -1.3701 1.6864 -0.4279
H 0.3255 3.1371 1.0682
H -0.8670 2.1296 1.9022
H 1.9134 -0.2399 0.0708
H 1.1952 -1.1961 1.3869

18
NS(=O)(=O)[C@@H]1CCSC1 conformer 2, 0.12 kJ/mol
N -0.9368 -1.7607 -1.1659
S 0.2407 -0.7141 -1.6433
O 1.4737 -1.4344 -1.6839
O -0.2518 -0.0029 -2.7801
C 0.3436 0.4358 -0.2949
C 0.6887 -0.2167 1.0370
C 0.6178 0.9100 2.0587
S -0.8014 1.9511 1.5714
C -0.9466 1.2163 -0.0913
H -0.5655 -2.6905 -1.0355
H -1.7186 -1.7415 -1.8047
H 1.1475 1.1079 -0.6052
H -0.0634 -0.9730 1.2646
H 1.6695 -0.6872 1.0151
H 0.4558 0.5409 3.0679
H 1.5249 1.5107 2.0430
H -1.8063 0.5492 -0.1201
H -1.0716 1.9992 -0.8327

18
NS(=O)(=O)[C@@H]1CCSC1 conformer 3, 3.75 kJ/mol
N 1.8815 -0.4370 1.7524
S 0.3415 0.0987 1.5192
O 0.1848 1.3111 2.2587
O -0.5398 -1.0112 1.7161
C 0.3214 0.5131 -0.2105
C -1.1038 0.9666 -0.5958
C -1.7421 -0.1619 -1.3937
S -0.4175 -0.7620 -2.4673
C 0.7357 -0.6932 -1.0730
H 2.3789 0.1679 2.3900
H 1.8910 -1.4023 2.0488
H 1.0312 1.3320 -0.3089
H -1.0230 1.8520 -1.2230
H -1.6941 1.2296 0.2818
H -2.0790 -0.9656 -0.7404
H -2.5729 0.1772 -2.0071
H 1.7514 -0.5972 -1.4441
H 0.6547 -1.6176 -0.5032

18
NS(=O)(=O)[C@@H]1CCSC1 conformer 4, 4.63 kJ/mol
N 1.9508 0.2737 -1.6203
S 0.9894 1.1110 -0.5771
O 1.8262 1.9801 0.1890
O -0.1218 1.6141 -1.3248
C 0.3891 -0.1550 0.5172
C -0.5004 -1.1774 -0.2166
C -1.9419 -0.9264 0.2089
S -1.8383 -0.5420 1.9715
C -0.4198 0.5298 1.6382
H 2.9146 0.5603 -1.5274
H 1.6141 0.3556 -2.5686
H 1.2834 -0.6267 0.9193
H -0.2012 -2.1775 0.0904
H -0.3875 -1.1096 -1.2978
H -2.5778 -1.7967 0.0672
H -2.3673 -0.0781 -0.3256
H 0.1674 0.6588 2.5419
H -0.7791 1.5060 1.3146

### NS(=O)(=O)[C@@H]1CCSC[C@@H]1CC(=O)c1ccc2cnccc2c1

| conformer | shape | relative energy (kJ/mol) |
| --- | --- | --- |
| 1 | H24-N1-S2-O3 -129°; N1-S2-C5-C6 -177°; C9-C10-C11-C12 74°; C10-C11-C12-O13 2°; C11-C12-C14-C15 -4°; S2 on C5 equatorial; C11 on C10 axial | 0.00 |
| 2 | H24-N1-S2-O3 0°; N1-S2-C5-C6 -53°; C9-C10-C11-C12 175°; C10-C11-C12-O13 -21°; C11-C12-C14-C15 152°; S2 on C5 axial; C11 on C10 equatorial | 0.75 |
| 3 | H24-N1-S2-O3 -129°; N1-S2-C5-C6 -52°; C9-C10-C11-C12 175°; C10-C11-C12-O13 -14°; C11-C12-C14-C15 1°; S2 on C5 axial; C11 on C10 equatorial | 3.05 |
| 4 | H24-N1-S2-O3 4°; N1-S2-C5-C6 51°; C9-C10-C11-C12 71°; C10-C11-C12-O13 1°; C11-C12-C14-C15 179°; S2 on C5 equatorial; C11 on C10 axial | 3.58 |
| 5 | H24-N1-S2-O3 136°; N1-S2-C5-C6 79°; C9-C10-C11-C12 175°; C10-C11-C12-O13 -18°; C11-C12-C14-C15 -171°; S2 on C5 axial; C11 on C10 equatorial | 11.44 |

### NS(=O)(=O)[C@@H]1CCSC[C@H]1CC(=O)c1ccc2cnccc2c1

| conformer | shape | relative energy (kJ/mol) |
| --- | --- | --- |
| 1 | H24-N1-S2-O3 -2°; N1-S2-C5-C6 -154°; C9-C10-C11-C12 -61°; C10-C11-C12-O13 102°; C11-C12-C14-C15 178°; S2 on C5 equatorial; C11 on C10 equatorial | 0.00 |
| 2 | H24-N1-S2-O3 13°; N1-S2-C5-C6 -65°; C9-C10-C11-C12 -168°; C10-C11-C12-O13 0°; C11-C12-C14-C15 -175°; S2 on C5 axial; C11 on C10 axial | 0.73 |
| 3 | H24-N1-S2-O3 11°; N1-S2-C5-C6 71°; C9-C10-C11-C12 74°; C10-C11-C12-O13 -15°; C11-C12-C14-C15 12°; S2 on C5 equatorial; C11 on C10 equatorial | 1.44 |
| 4 | H24-N1-S2-O3 0°; N1-S2-C5-C6 -64°; C9-C10-C11-C12 -67°; C10-C11-C12-O13 94°; C11-C12-C14-C15 -180° | 3.11 |

### NS(=O)(=O)[C@@H]1CCSC[C@@H]1Oc1nncnc1[C@@H](CO)C(F)F

| conformer | shape | relative energy (kJ/mol) |
| --- | --- | --- |
| 1 | H24-N1-S2-O3 156°; N1-S2-C5-C6 -177°; C9-C10-O11-C12 132°; C10-O11-C12-N13 1°; N16-C17-C18-C19 -16°; S2 on C5 equatorial; O11 on C10 axial; hydrogen bond N1-H···N13 2.19 Å | 0.00 |
| 2 | H24-N1-S2-O3 25°; N1-S2-C5-C6 -177°; C9-C10-O11-C12 134°; C10-O11-C12-N13 0°; N16-C17-C18-C19 104°; S2 on C5 equatorial; O11 on C10 axial; hydrogen bond N1-H···N13 2.18 Å | 4.65 |
| 3 | H24-N1-S2-O3 148°; N1-S2-C5-C6 146°; C9-C10-O11-C12 82°; C10-O11-C12-N13 -4°; N16-C17-C18-C19 148°; S2 on C5 equatorial; O11 on C10 axial; hydrogen bond N1-H···O20 2.17 Å; hydrogen bond O20-H···O4 1.96 Å | 5.51 |
| 4 | H24-N1-S2-O3 116°; N1-S2-C5-C6 82°; C9-C10-O11-C12 165°; C10-O11-C12-N13 -6°; N16-C17-C18-C19 -19°; S2 on C5 axial; O11 on C10 equatorial; hydrogen bond O20-H···N16 2.25 Å | 16.38 |
| 5 | H24-N1-S2-O3 127°; N1-S2-C5-C6 -52°; C9-C10-O11-C12 79°; C10-O11-C12-N13 0°; N16-C17-C18-C19 112°; S2 on C5 axial; O11 on C10 equatorial | 21.56 |